## Electron affinities of radicals (calculated, gas phase, 298.15 K, machine-learned potential, ±3 kJ/mol)

radical: anion, electron affinity (kJ/mol)
CCC1CC(NC(=O)N2CCCCC[N]C2)CO1: CCC1CC(NC(=O)N2CCCCC[N-]C2)CO1, 175.4
CCC1CC([N]C(=O)N2CCCCCNC2)CO1: CCC1CC([N-]C(=O)N2CCCCCNC2)CO1, 270.2